Bonds broken and formed (calculated, gas phase, 298.15 K, bond dissociation enthalpies in kcal/mol, from a machine-learned potential, ±0.5 kcal/mol)

C#Cc1noc(Cl)n1 + O → Oc1noc(Cl)n1 + C#C
Broken: C-C in C#Cc1noc(Cl)n1 142.4, O-H in O 118.6
Formed: C-O in Oc1noc(Cl)n1 120.7, C-H in C#C 133.2
ΔH = 261.0 - 253.9 = 7.1 kcal/mol